Conformers (calculated, isolated molecules, atoms numbered as in the SMILES, hydrogens last, ±0.4 kJ/mol)

CC(=O)NCC(=O)NCS(C)(=O)=O

{"conformer": "1", "shape": "C1-C2-N4-C5 171°; C2-N4-C5-C6 -79°; N4-C5-C6-O7 -105°; C5-C6-N8-C9 -162°; C6-N8-C9-S10 72°; hydrogen bond N8-H···O3 1.93 Å", "delta_e_kj_per_mol": 0.0}
{"conformer": "2", "shape": "C1-C2-N4-C5 177°; C2-N4-C5-C6 82°; N4-C5-C6-O7 113°; C5-C6-N8-C9 177°; C6-N8-C9-S10 97°; hydrogen bond N8-H···O3 1.99 Å", "delta_e_kj_per_mol": 7.1}
{"conformer": "3", "shape": "C1-C2-N4-C5 175°; C2-N4-C5-C6 81°; N4-C5-C6-O7 128°; C5-C6-N8-C9 -168°; C6-N8-C9-S10 98°; hydrogen bond N8-H···O3 1.90 Å", "delta_e_kj_per_mol": 17.6}
{"conformer": "4", "shape": "C1-C2-N4-C5 -175°; C2-N4-C5-C6 -82°; N4-C5-C6-O7 -125°; C5-C6-N8-C9 170°; C6-N8-C9-S10 -100°; hydrogen bond N8-H···O3 1.91 Å", "delta_e_kj_per_mol": 19.0}

CC(=O)NCC(=O)NCc1ccco1

{"conformer": "1", "shape": "C1-C2-N4-C5 -179°; C2-N4-C5-C6 -83°; N4-C5-C6-O7 -108°; C5-C6-N8-C9 -175°; C6-N8-C9-C10 -169°; hydrogen bond N8-H···O3 2.04 Å", "delta_e_kj_per_mol": 0.0}
{"conformer": "2", "shape": "C1-C2-N4-C5 -179°; C2-N4-C5-C6 178°; N4-C5-C6-O7 -1°; C5-C6-N8-C9 173°; C6-N8-C9-C10 -84°", "delta_e_kj_per_mol": 0.2}
{"conformer": "3", "shape": "C1-C2-N4-C5 -178°; C2-N4-C5-C6 176°; N4-C5-C6-O7 -6°; C5-C6-N8-C9 172°; C6-N8-C9-C10 -86°", "delta_e_kj_per_mol": 0.2}
{"conformer": "4", "shape": "C1-C2-N4-C5 -178°; C2-N4-C5-C6 -83°; N4-C5-C6-O7 -111°; C5-C6-N8-C9 -179°; C6-N8-C9-C10 -157°; hydrogen bond N8-H···O3 2.03 Å", "delta_e_kj_per_mol": 0.4}
{"conformer": "5", "shape": "C1-C2-N4-C5 180°; C2-N4-C5-C6 178°; N4-C5-C6-O7 5°; C5-C6-N8-C9 177°; C6-N8-C9-C10 167°", "delta_e_kj_per_mol": 2.4}

CC(=O)NCC(F)(F)F

{"conformer": "1", "shape": "C1-C2-N4-C5 -175°; C2-N4-C5-C6 107°; N4-C5-C6-F7 -61°", "delta_e_kj_per_mol": 0.0}
{"conformer": "2", "shape": "C1-C2-N4-C5 -179°; C2-N4-C5-C6 109°; N4-C5-C6-F7 178°", "delta_e_kj_per_mol": 0.4}
{"conformer": "3", "shape": "C1-C2-N4-C5 -10°; C2-N4-C5-C6 -93°; N4-C5-C6-F7 -60°", "delta_e_kj_per_mol": 11.4}

CC(=O)NCN(C)C

{"conformer": "1", "shape": "C1-C2-N4-C5 -177°; C2-N4-C5-N6 -99°; N4-C5-N6-C7 -63°", "delta_e_kj_per_mol": 0.0}
{"conformer": "2", "shape": "C1-C2-N4-C5 -178°; C2-N4-C5-N6 108°; N4-C5-N6-C7 168°", "delta_e_kj_per_mol": 1.6}
{"conformer": "3", "shape": "C1-C2-N4-C5 11°; C2-N4-C5-N6 71°; N4-C5-N6-C7 -173°", "delta_e_kj_per_mol": 8.7}
{"conformer": "4", "shape": "C1-C2-N4-C5 11°; C2-N4-C5-N6 107°; N4-C5-N6-C7 169°", "delta_e_kj_per_mol": 11.2}
{"conformer": "5", "shape": "C1-C2-N4-C5 -1°; C2-N4-C5-N6 -179°; N4-C5-N6-C7 -65°", "delta_e_kj_per_mol": 22.4}

CC(=O)NCNC(=O)CC#N

{"conformer": "1", "shape": "C1-C2-N4-C5 -174°; C2-N4-C5-N6 73°; N4-C5-N6-C7 71°; C5-N6-C7-O8 5°; N6-C7-C9-C10 1°", "delta_e_kj_per_mol": 0.0}
{"conformer": "2", "shape": "C1-C2-N4-C5 175°; C2-N4-C5-N6 -74°; N4-C5-N6-C7 -69°; C5-N6-C7-O8 -5°; N6-C7-C9-C10 2°", "delta_e_kj_per_mol": 0.0}
{"conformer": "3", "shape": "C1-C2-N4-C5 -171°; C2-N4-C5-N6 63°; N4-C5-N6-C7 76°; C5-N6-C7-O8 15°; N6-C7-C9-C10 75°", "delta_e_kj_per_mol": 5.9}

CC(=O)NCNC(=O)CCC(=O)O

{"conformer": "1", "shape": "C1-C2-N4-C5 22°; C2-N4-C5-N6 78°; N4-C5-N6-C7 67°; C5-N6-C7-O8 20°; N6-C7-C9-C10 103°; hydrogen bond O13-H···O3 1.85 Å", "delta_e_kj_per_mol": 0.0}
{"conformer": "2", "shape": "C1-C2-N4-C5 -173°; C2-N4-C5-N6 70°; N4-C5-N6-C7 70°; C5-N6-C7-O8 7°; N6-C7-C9-C10 -160°", "delta_e_kj_per_mol": 1.0}
{"conformer": "3", "shape": "C1-C2-N4-C5 -177°; C2-N4-C5-N6 66°; N4-C5-N6-C7 76°; C5-N6-C7-O8 5°; N6-C7-C9-C10 156°; hydrogen bond O13-H···O8 1.72 Å", "delta_e_kj_per_mol": 3.4}
{"conformer": "4", "shape": "C1-C2-N4-C5 -173°; C2-N4-C5-N6 65°; N4-C5-N6-C7 79°; C5-N6-C7-O8 5°; N6-C7-C9-C10 153°; hydrogen bond O13-H···O8 1.72 Å", "delta_e_kj_per_mol": 3.6}
{"conformer": "5", "shape": "C1-C2-N4-C5 174°; C2-N4-C5-N6 -69°; N4-C5-N6-C7 -70°; C5-N6-C7-O8 -9°; N6-C7-C9-C10 169°", "delta_e_kj_per_mol": 4.4}